**Enthalpies of isomers of C6H12BNO4 (calculated, isolated molecules, 298.15 K, machine-learned potential, ±0.9 kJ/mol)**

isomer	enthalpy above the lowest of these (kJ/mol)
CO/C(CB(O)O)=N/CC(C)=O	0.0
CO/C(CB(O)O)=N\CC(C)=O	4.8